## Torsional profiles of CO/C=C/c1ccc(F)cc1, computed (gas phase, the rest relaxed at each angle, atoms numbered as in the SMILES, hydrogens last, ±0.004 eV)

| C1-O2-C3-C4 angle (degrees) | torsional energy (eV) |
| --- | --- |
| 0 | 0.000 |
| 30 | 0.079 |
| 60 | 0.222 |
| 90 | 0.232 |
| 120 | 0.148 |
| 150 | 0.089 |
| 180 | 0.087 |
| 210 | 0.089 |
| 240 | 0.148 |
| 270 | 0.232 |
| 300 | 0.222 |
| 330 | 0.079 |